Conformers of CN1CCC[C@@H]1O[C@@H]1SC[C@@H]2CNCCCC[C@@H]21, computed (isolated molecules, atoms numbered as in the SMILES, hydrogens last, machine-learned potential, ±0.4 kJ/mol)

| conformer | shape | relative energy (kJ/mol) |
| --- | --- | --- |
| 1 | C5-C6-O7-C8 93°; C6-O7-C8-S9 -76° | 0.0 |
| 2 | C5-C6-O7-C8 179°; C6-O7-C8-S9 -154° | 1.1 |
| 3 | C5-C6-O7-C8 141°; C6-O7-C8-S9 -68° | 3.5 |
| 4 | C5-C6-O7-C8 -67°; C6-O7-C8-S9 -93° | 5.6 |
| 5 | C5-C6-O7-C8 121°; C6-O7-C8-S9 -67° | 12.7 |